## Computed proton affinities (gas phase, 298.15 K, ±2 kJ/mol)

### FC1C=CCCC1Oc1ccccc1

ion formed,atom,proton affinity (kJ/mol)
FC1C=CCCC1[OH+]c1ccccc1,O,826.1

### FC1CCC=CC1C1CO1

ion formed,atom,proton affinity (kJ/mol)
FC1CCC=CC1C1C[OH+]1,O,836.4

### FC1CCC=CC1Oc1ccccc1

ion formed,atom,proton affinity (kJ/mol)
FC1CCC=CC1[OH+]c1ccccc1,O,831.4